Computed bond lengths and angles (gas phase, atoms numbered as in the SMILES, hydrogens last)

**CC(=O)N(C(=O)Nc1ccc2ccccc2c1)[C@@H]1[C@H]2C[C@@H](CN)[C@H]21**

bond     length (Å)
C1-C2    1.507
C2=O3    1.222
C2-N4    1.388
N4-C5    1.439
C5=O6    1.214
C5-N7    1.349
N7-C8    1.405
C8:C9    1.420
C9:C10   1.366
C10:C11  1.417
C11:C12  1.415
C12:C13  1.372
C13:C14  1.412
C14:C15  1.371
C15:C16  1.417
C16:C17  1.418
N4-C18   1.442
C18-C19  1.503
C19-C20  1.529
C20-C21  1.563
C21-C22  1.515
C22-N23  1.459
C21-C24  1.526
C17:C8   1.374
C24-C18  1.498
C16:C11  1.417
C24-C19  1.518

angle      value (degrees)
C1-C2-O3   119.8
C1-C2-N4   117.3
O3-C2-N4   122.9
C2-N4-C5   124.1
C2-N4-C18  120.4
C5-N4-C18  114.1
N4-C5-O6   119.2
N4-C5-N7   114.8
O6-C5-N7   126.0
C5-N7-C8   126.9
N7-C8-C9   115.0
N7-C8-C17  124.9
C9-C8-C17  120.1
C8-C9-C10  120.7

**CO[C@@]1(C[C@@H](O)C(F)(F)F)S[C@H]1F**

bond     length (Å)
C1-O2    1.427
O2-C3    1.383
C3-C4    1.511
C4-C5    1.528
C5-O6    1.403
C5-C7    1.519
C7-F8    1.334
C7-F9    1.328
C7-F10   1.342
C3-S11   1.838
S11-C12  1.798
C12-F13  1.349
C12-C3   1.479

angle       value (degrees)
C1-O2-C3    114.2
O2-C3-C4    115.7
O2-C3-S11   116.7
O2-C3-C12   113.6
C4-C3-S11   117.1
C4-C3-C12   119.5
S11-C3-C12  64.6
C3-C4-C5    111.1
C4-C5-O6    113.2
C4-C5-C7    110.2
O6-C5-C7    106.3
C5-C7-F8    112.1
C5-C7-F9    111.7
C5-C7-F10   109.9

**CO[C@@]1(C[C@H](O)C(F)(F)F)S[C@H]1F**

bond     length (Å)
C1-O2    1.420
O2-C3    1.374
C3-C4    1.511
C4-C5    1.517
C5-O6    1.407
C5-C7    1.519
C7-F8    1.340
C7-F9    1.331
C7-F10   1.338
C3-S11   1.845
S11-C12  1.804
C12-F13  1.349
C12-C3   1.475

angle       value (degrees)
C1-O2-C3    114.4
O2-C3-C4    115.6
O2-C3-S11   117.3
O2-C3-C12   114.0
C4-C3-S11   116.0
C4-C3-C12   119.7
S11-C3-C12  64.7
C3-C4-C5    110.3
C4-C5-O6    107.6
C4-C5-C7    111.2
O6-C5-C7    110.1
C5-C7-F8    110.4
C5-C7-F9    112.8
C5-C7-F10   110.7

**CC(=O)Oc1ccc(C#N)o1**

bond    length (Å)
C1-C2   1.494
C2=O3   1.194
C2-O4   1.375
O4-C5   1.348
C5:C6   1.360
C6:C7   1.428
C7:C8   1.358
C8-C9   1.415
C9#N10  1.159
C8:O11  1.370
O11:C5  1.344

angle      value (degrees)
C1-C2-O3   127.3
C1-C2-O4   109.3
O3-C2-O4   123.4
C2-O4-C5   119.6
O4-C5-C6   136.8
O4-C5-O11  110.7
C6-C5-O11  112.5
C5-C6-C7   104.7
C6-C7-C8   106.7
C7-C8-C9   132.3
C7-C8-O11  110.4
C9-C8-O11  117.3
C8-C9-N10  178.6
C8-O11-C5  105.7

**CC(=O)c1cc(CNc2cc3nncnc3nn2)[nH]c1O**

bond     length (Å)
C1-C2    1.503
C2=O3    1.238
C2-C4    1.437
C4:C5    1.436
C5:C6    1.365
C6-C7    1.488
C7-N8    1.462
N8-C9    1.362
C9:C10   1.391
C10:C11  1.385
C11:N12  1.380
N12:N13  1.285
N13:C14  1.383
C14:N15  1.302
N15:C16  1.356
C16:N17  1.350
N17:N18  1.304
C6:N19   1.395
N19:C20  1.345
C20-O21  1.323
C20:C4   1.391
N18:C9   1.366
C16:C11  1.404

angle      value (degrees)
C1-C2-O3   120.8
C1-C2-C4   119.2
O3-C2-C4   120.0
C2-C4-C5   133.7
C2-C4-C20  120.2
C5-C4-C20  106.1
C4-C5-C6   107.5
C5-C6-C7   130.6
C5-C6-N19  108.0
C7-C6-N19  121.3
C6-C7-N8   115.3
C7-N8-C9   122.8
N8-C9-C10  122.2
N8-C9-N18  115.8